Calculated tautomeric equilibria (isolated molecules, 298.15 K, ±2 kJ/mol)

tautomer A,tautomer B,ΔH (A to B) (kJ/mol),ΔG (A to B) (kJ/mol)
C=CC1CCC(C(N)=O)CC1,C=CC1CCC(=C(N)O)CC1,101.1,103.7
C=CC1CCC(C(N)=O)CC1,C=CC1CCC(C(=N)O)CC1,48.0,51.2